# Computed proton affinities (isolated molecules, 298.15 K, ±0.4 kcal/mol)

## CC(=C=O)C#N

| ion formed | atom | proton affinity (kcal/mol) |
| --- | --- | --- |
| CC(=C=O)C#[NH+] | N | 192.1 |
| CC(=C=[OH+])C#N | O | 144.0 |

## CC(=C=O)C(=O)O

| ion formed | atom | proton affinity (kcal/mol) |
| --- | --- | --- |
| CC(=C=O)C(O)=[OH+] | O | 196.7 |
| CC(=C=[OH+])C(=O)O | O | 154.8 |